A molecule relaxed and distorted: calculated positions (pm); atoms in the order of the SMILES, hydrogens last

O=C(O)CNCc1ccccc1

Relaxed:
| atom | x (pm) | y (pm) | z (pm) |
| --- | --- | --- | --- |
| O1 | -286.3 | -205.1 | -72.8 |
| C2 | -275.6 | -85.2 | -71.8 |
| O3 | -328.9 | -6.1 | -166.7 |
| C4 | -205.5 | -4.5 | 35.6 |
| N5 | -124.8 | -82.9 | 125.9 |
| C6 | -4.3 | -136.2 | 62.3 |
| C7 | 93.8 | -26.2 | 31.0 |
| C8 | 132.1 | 64.3 | 130.1 |
| C9 | 222.7 | 165.8 | 101.7 |
| C10 | 275.9 | 178.3 | -26.4 |
| C11 | 238.1 | 89.0 | -125.7 |
| C12 | 147.3 | -12.7 | -96.8 |
| H13 | -374.9 | -64.5 | -228.4 |
| H14 | -283.2 | 48.6 | 90.8 |
| H15 | -144.1 | 71.6 | -12.4 |
| H16 | -180.0 | -160.1 | 160.9 |
| H17 | 40.8 | -206.4 | 132.6 |
| H18 | -26.1 | -192.1 | -29.5 |
| H19 | 89.4 | 55.1 | 229.0 |
| H20 | 251.7 | 235.2 | 179.3 |
| H21 | 346.3 | 257.4 | -48.5 |
| H22 | 278.4 | 98.6 | -225.5 |
| H23 | 117.3 | -81.9 | -174.5 |

83 zJ higher:
| atom | x (pm) | y (pm) | z (pm) |
| --- | --- | --- | --- |
| O1 | -287.9 | -206.0 | -71.3 |
| C2 | -273.0 | -84.1 | -69.7 |
| O3 | -329.8 | -3.2 | -166.3 |
| C4 | -207.0 | -5.6 | 37.3 |
| N5 | -126.2 | -83.8 | 128.6 |
| C6 | -6.8 | -135.0 | 65.9 |
| C7 | 92.9 | -27.6 | 36.1 |
| C8 | 134.1 | 65.5 | 130.4 |
| C9 | 221.2 | 163.6 | 102.8 |
| C10 | 274.7 | 181.9 | -28.2 |
| C11 | 235.7 | 88.5 | -124.1 |
| C12 | 149.7 | -10.6 | -95.5 |
| H13 | -370.9 | -63.7 | -229.1 |
| H14 | -282.0 | 48.4 | 91.9 |
| H15 | -144.0 | 72.1 | -13.7 |
| H16 | -177.5 | -157.3 | 158.4 |
| H17 | 41.7 | -204.4 | 133.7 |
| H18 | -24.6 | -191.8 | -29.4 |
| H19 | 93.5 | 58.1 | 229.9 |
| H20 | 247.5 | 237.7 | 177.2 |
| H21 | 347.8 | 260.7 | -46.3 |
| H22 | 278.2 | 102.9 | -226.4 |
| H23 | 116.9 | -81.5 | -172.5 |